Vibrations, calculated (isolated molecules, harmonic):

Cc1ccc([C@H](C)[C@H]2CNC[C@H]3CCCC[C@@H]32)cc1, C18H27N:

Harmonic vibrations (cm^-1): 20, 29, 44, 47, 75, 100, 156, 167, 175, 206, 230, 276, 310, 316, 321, 333, 342, 363, 392, 413, 414, 438, 448, 490, 518, 530, 579, 612, 651, 682, 720, 744, 780, 798, 814, 836, 842, 851, 863, 876, 892, 920, 932, 954, 961, 977, 983, 1000, 1005, 1029, 1033, 1044, 1060, 1065, 1068, 1086, 1092, 1111, 1134, 1139, 1146, 1168, 1175, 1182, 1206, 1207, 1222, 1242, 1246, 1250, 1287, 1300, 1306, 1315, 1322, 1334, 1335, 1343, 1355, 1362, 1369, 1379, 1382, 1385, 1389, 1393, 1398, 1407, 1414, 1418, 1445, 1485, 1489, 1493, 1494, 1495, 1499, 1501, 1503, 1506, 1513, 1526, 1554, 1622, 1665, 2977, 2989, 3004, 3005, 3012, 3017, 3019, 3021, 3026, 3037, 3038, 3044, 3057, 3066, 3069, 3073, 3078, 3088, 3103, 3109, 3114, 3125, 3155, 3170, 3176, 3194, 3537
Zero-point energy: 262.5 kcal/mol
Entropy at 298.15 K (vibrations below 60 cm^-1 counted as 60): 564.4 J/(mol K)
Rotational constants (GHz): 0.809, 0.187, 0.170

Cc1ccc([C@H](C)[C@H]2CNC[C@@H]3CCCC[C@@H]32)cc1, C18H27N:

Harmonic vibrations (cm^-1): 21, 29, 39, 51, 88, 135, 150, 163, 198, 214, 252, 260, 289, 302, 315, 338, 364, 376, 398, 408, 413, 438, 473, 513, 521, 538, 591, 622, 652, 674, 727, 744, 781, 791, 806, 828, 838, 851, 864, 874, 893, 909, 922, 960, 961, 979, 982, 986, 1005, 1015, 1036, 1047, 1048, 1064, 1065, 1072, 1093, 1110, 1114, 1134, 1144, 1161, 1171, 1186, 1201, 1205, 1227, 1247, 1258, 1271, 1273, 1301, 1304, 1314, 1327, 1334, 1337, 1346, 1353, 1360, 1373, 1377, 1384, 1386, 1393, 1400, 1410, 1415, 1416, 1417, 1446, 1482, 1491, 1492, 1494, 1497, 1498, 1499, 1502, 1507, 1509, 1515, 1555, 1621, 1665, 2989, 2999, 3012, 3016, 3017, 3019, 3022, 3024, 3030, 3032, 3038, 3043, 3063, 3071, 3072, 3075, 3078, 3094, 3104, 3116, 3118, 3126, 3153, 3168, 3174, 3194, 3514
Zero-point energy: 262.7 kcal/mol
Entropy at 298.15 K (vibrations below 60 cm^-1 counted as 60): 558.8 J/(mol K)
Rotational constants (GHz): 0.693, 0.209, 0.202

Cc1ccc([C@H](C)[C@@H]2CNC[C@H]3CCCC[C@H]32)cc1, C18H27N:

Harmonic vibrations (cm^-1): 12, 29, 33, 48, 58, 122, 152, 159, 176, 208, 223, 227, 265, 281, 306, 333, 346, 357, 387, 414, 434, 457, 468, 499, 515, 552, 560, 613, 642, 657, 738, 740, 765, 795, 826, 833, 839, 852, 858, 872, 916, 918, 940, 952, 959, 977, 983, 1002, 1008, 1015, 1039, 1042, 1049, 1062, 1065, 1084, 1106, 1114, 1120, 1131, 1149, 1154, 1177, 1184, 1203, 1208, 1220, 1241, 1248, 1276, 1281, 1285, 1307, 1314, 1328, 1329, 1334, 1346, 1353, 1360, 1369, 1373, 1380, 1388, 1390, 1400, 1408, 1409, 1417, 1419, 1445, 1486, 1487, 1493, 1494, 1496, 1501, 1502, 1502, 1505, 1505, 1516, 1554, 1622, 1665, 2980, 3001, 3006, 3007, 3012, 3014, 3016, 3023, 3030, 3033, 3035, 3038, 3058, 3059, 3072, 3077, 3086, 3099, 3104, 3109, 3116, 3126, 3161, 3162, 3178, 3180, 3524
Zero-point energy: 262.3 kcal/mol
Entropy at 298.15 K (vibrations below 60 cm^-1 counted as 60): 568.0 J/(mol K)
Rotational constants (GHz): 0.964, 0.179, 0.169